Reaction enthalpies from bond strengths, calculated (isolated molecules, 298.15 K, bond dissociation enthalpies in kJ/mol, ±2 kJ/mol):

CC(=O)c1cc2c(cc1F)CC2C + ClCl (chlorine) -> Cl (hydrogen chloride) + CC1Cc2cc(F)c(C(=O)CCl)cc21; broken H-C in CC(=O)c1cc2c(cc1F)CC2C 403, Cl-Cl in ClCl (chlorine) 242; formed H-Cl in Cl (hydrogen chloride) 431, C-Cl in CC1Cc2cc(F)c(C(=O)CCl)cc21 315; ΔH 645 - 746 = -101 kJ/mol

CC(=O)OC(C)C#N + O (water) -> CC(=O)OO (peracetic acid) + CCC#N; broken O-C in CC(=O)OC(C)C#N 323, O-H in O (water) 496; formed O-O in CC(=O)OO (peracetic acid) 192, C-H in CCC#N 387; ΔH 819 - 579 = 240 kJ/mol

CSC(O)C(=O)OCCl + C (methane) -> CCOC(=O)C(O)SC + Cl (hydrogen chloride); broken C-Cl in CSC(O)C(=O)OCCl 346, C-H in C (methane) 438; formed C-C in CCOC(=O)C(O)SC 382, Cl-H in Cl (hydrogen chloride) 431; ΔH 784 - 813 = -29 kJ/mol